Geometry and vibrations, computed (gas phase, Å, at the energy minimum):

**O=C(O)[C@@H]1C=C[C@H](Oc2ccccc2)C=C1, C13H12O3**

Frequencies (harmonic, cm-1): 20, 34, 43, 66, 118, 193, 196, 236, 254, 307, 387, 413, 420, 457, 508, 516, 566, 581, 586, 604, 622, 658, 703, 720, 736, 741, 763, 833, 846, 899, 910, 937, 944, 978, 996, 996, 998, 1007, 1015, 1044, 1051, 1068, 1104, 1129, 1166, 1170, 1183, 1201, 1223, 1267, 1274, 1328, 1334, 1348, 1360, 1373, 1384, 1418, 1449, 1491, 1531, 1635, 1651, 1691, 1738, 1821, 2989, 3000, 3180, 3182, 3184, 3190, 3202, 3204, 3206, 3212, 3217, 3772
Zero-point energy: 139.8 kcal/mol
Entropy at 298.15 K (vibrations below 60 cm^-1 counted as 60): 485.0 J/(mol K)
Rotational constants (GHz): 1.685, 0.218, 0.214

28
O=C(O)[C@@H]1C=C[C@H](Oc2ccccc2)C=C1 C13H12O3
O -2.652 3.302 -1.843
C -1.500 3.603 -1.687
O -0.879 4.530 -2.447
C -0.571 3.049 -0.623
C 0.715 2.554 -1.224
C 1.261 1.386 -0.893
C 0.672 0.450 0.111
O 0.656 -0.840 -0.510
C 0.558 -1.945 0.284
C 0.521 -3.162 -0.400
C 0.430 -4.351 0.303
C 0.375 -4.347 1.696
C 0.412 -3.136 2.369
C 0.501 -1.929 1.675
C -0.708 0.852 0.535
C -1.268 2.012 0.200
H -1.535 4.840 -3.084
H -0.335 3.917 0.007
H 1.200 3.199 -1.943
H 2.189 1.068 -1.348
H 1.342 0.402 0.978
H 0.565 -3.146 -1.479
H 0.401 -5.286 -0.238
H 0.303 -5.275 2.244
H 0.369 -3.116 3.449
H 0.517 -1.004 2.230
H -1.265 0.136 1.125
H -2.277 2.239 0.513

**O=C(O)[C@@H]1C=C[C@@H](Oc2ccccc2)C=C1, C13H12O3**

Frequencies (harmonic, cm-1): 18, 34, 38, 81, 107, 149, 186, 233, 289, 324, 370, 419, 420, 446, 514, 526, 560, 572, 590, 603, 622, 664, 704, 728, 734, 761, 764, 834, 848, 899, 902, 939, 946, 979, 990, 997, 998, 1004, 1014, 1043, 1050, 1065, 1104, 1134, 1164, 1170, 1184, 1202, 1225, 1268, 1274, 1328, 1346, 1349, 1360, 1375, 1390, 1420, 1449, 1491, 1532, 1635, 1652, 1692, 1739, 1819, 3008, 3010, 3176, 3180, 3184, 3191, 3196, 3199, 3205, 3212, 3218, 3772
Zero-point energy: 139.8 kcal/mol
Entropy at 298.15 K (vibrations below 60 cm^-1 counted as 60): 485.5 J/(mol K)
Rotational constants (GHz): 1.760, 0.219, 0.208

28
O=C(O)[C@@H]1C=C[C@@H](Oc2ccccc2)C=C1 C13H12O3
O -0.579 -4.199 2.328
C -1.143 -3.185 2.636
O -2.406 -3.164 3.110
C -0.561 -1.785 2.567
C -1.400 -0.912 1.678
C -0.928 -0.325 0.580
C 0.485 -0.474 0.108
O 1.093 0.811 -0.077
C 0.802 1.510 -1.210
C 1.451 2.742 -1.328
C 1.240 3.534 -2.443
C 0.380 3.114 -3.458
C -0.263 1.893 -3.334
C -0.063 1.084 -2.215
C 1.347 -1.215 1.077
C 0.878 -1.822 2.163
H -2.707 -4.081 3.120
H -0.642 -1.395 3.588
H -2.431 -0.767 1.972
H -1.575 0.313 -0.007
H 0.513 -1.003 -0.851
H 2.116 3.051 -0.535
H 1.749 4.483 -2.524
H 0.217 3.733 -4.328
H -0.935 1.553 -4.110
H -0.587 0.143 -2.147
H 2.400 -1.257 0.836
H 1.549 -2.381 2.801

**O=C(O)[C@@H]1C=C[C@@H](S)C=C1, C7H8O2S**

Frequencies (harmonic, cm-1): 36, 46, 139, 139, 243, 284, 331, 379, 427, 467, 564, 575, 586, 622, 673, 728, 756, 761, 903, 920, 939, 969, 990, 1002, 1017, 1029, 1120, 1165, 1182, 1222, 1247, 1276, 1336, 1357, 1379, 1409, 1443, 1685, 1731, 1819, 2699, 2996, 3040, 3177, 3178, 3198, 3199, 3771
Zero-point energy: 86.0 kcal/mol
Entropy at 298.15 K (vibrations below 60 cm^-1 counted as 60): 406.5 J/(mol K)
Rotational constants (GHz): 3.177, 0.600, 0.539

18
O=C(O)[C@@H]1C=C[C@@H](S)C=C1 C7H8O2S
O 1.651 -1.269 2.144
C 0.905 -0.330 2.074
O 0.937 0.695 2.951
C -0.186 -0.135 1.038
C -0.259 -1.314 0.120
C -0.202 -1.215 -1.207
C -0.064 0.084 -1.930
S -1.454 0.332 -3.102
C 0.070 1.257 -1.017
C 0.004 1.168 0.311
H 1.652 0.500 3.570
H -1.113 -0.064 1.622
H -0.347 -2.287 0.583
H -0.268 -2.104 -1.820
H 0.794 0.040 -2.606
H -2.408 0.362 -2.164
H 0.199 2.223 -1.486
H 0.090 2.057 0.919

**O=C(O)[C@@H]1C=C[C@@H](c2ccco2)C=C1, C11H10O3**

Frequencies (harmonic, cm-1): 24, 37, 49, 86, 108, 194, 234, 320, 343, 394, 445, 459, 564, 584, 590, 609, 612, 664, 690, 731, 745, 759, 815, 846, 878, 892, 904, 924, 935, 968, 992, 1002, 1012, 1025, 1036, 1102, 1119, 1164, 1166, 1184, 1215, 1224, 1255, 1276, 1320, 1337, 1356, 1380, 1404, 1423, 1447, 1548, 1635, 1692, 1740, 1818, 3001, 3002, 3169, 3172, 3194, 3196, 3259, 3270, 3293, 3772
Zero-point energy: 118.1 kcal/mol
Entropy at 298.15 K (vibrations below 60 cm^-1 counted as 60): 454.8 J/(mol K)
Rotational constants (GHz): 2.277, 0.327, 0.311

24
O=C(O)[C@@H]1C=C[C@@H](c2ccco2)C=C1 C11H10O3
O 0.458 -3.817 -1.603
C 1.094 -3.256 -0.753
O 1.894 -3.913 0.114
C 1.131 -1.759 -0.509
C 0.676 -1.443 0.890
C -0.293 -0.572 1.160
C -1.039 0.208 0.111
C -0.885 1.678 0.340
C -0.177 2.651 -0.286
C -0.424 3.861 0.443
C -1.259 3.525 1.453
O -1.555 2.196 1.408
C -0.613 -0.155 -1.279
C 0.346 -1.034 -1.558
H 1.811 -4.850 -0.099
H 2.191 -1.488 -0.590
H 1.183 -1.959 1.694
H -0.566 -0.377 2.189
H -2.108 -0.013 0.216
H 0.444 2.519 -1.154
H -0.034 4.842 0.239
H -1.720 4.081 2.248
H -1.135 0.339 -2.088
H 0.583 -1.264 -2.587

**O=C(O)[C@@H]1C=C[C@@H](c2cccs2)C=C1, C11H10O2S**

Frequencies (harmonic, cm-1): 22, 24, 40, 81, 99, 190, 222, 304, 323, 386, 406, 452, 534, 553, 583, 584, 593, 606, 660, 675, 710, 729, 750, 758, 804, 841, 875, 904, 914, 926, 942, 989, 1002, 1007, 1030, 1060, 1099, 1116, 1164, 1183, 1191, 1223, 1228, 1276, 1304, 1334, 1353, 1378, 1396, 1405, 1444, 1481, 1576, 1689, 1736, 1818, 3001, 3004, 3166, 3168, 3192, 3193, 3205, 3223, 3254, 3772
Zero-point energy: 116.0 kcal/mol
Entropy at 298.15 K (vibrations below 60 cm^-1 counted as 60): 464.0 J/(mol K)
Rotational constants (GHz): 1.995, 0.292, 0.286

24
O=C(O)[C@@H]1C=C[C@@H](c2cccs2)C=C1 C11H10O2S
O 2.962 -2.541 1.602
C 2.448 -1.587 2.119
O 2.423 -1.406 3.457
C 1.770 -0.437 1.396
C 0.348 -0.290 1.861
C -0.695 -0.323 1.034
C -0.588 -0.496 -0.454
C -1.300 0.611 -1.187
C -2.372 0.509 -2.029
C -2.789 1.764 -2.556
C -2.021 2.795 -2.099
S -0.795 2.250 -1.034
C 0.840 -0.622 -0.907
C 1.887 -0.601 -0.087
H 2.866 -2.173 3.841
H 2.324 0.456 1.712
H 0.195 -0.153 2.923
H -1.695 -0.199 1.432
H -1.119 -1.414 -0.733
H -2.844 -0.435 -2.261
H -3.615 1.892 -3.238
H -2.110 3.843 -2.331
H 0.995 -0.730 -1.973
H 2.886 -0.713 -0.487

**O=C(O)[C@@H]1C=C[C@@H](c2ccncc2)C=C1, C12H11NO2**

Frequencies (harmonic, cm-1): 17, 23, 38, 77, 105, 182, 239, 287, 310, 384, 396, 403, 449, 546, 565, 581, 588, 593, 667, 677, 720, 730, 748, 770, 833, 874, 885, 911, 928, 946, 979, 991, 1003, 1004, 1008, 1012, 1033, 1090, 1104, 1117, 1165, 1186, 1221, 1224, 1238, 1252, 1277, 1299, 1338, 1356, 1373, 1378, 1406, 1442, 1448, 1529, 1612, 1644, 1689, 1736, 1819, 3000, 3007, 3164, 3166, 3169, 3172, 3188, 3191, 3193, 3194, 3771
Zero-point energy: 129.6 kcal/mol
Entropy at 298.15 K (vibrations below 60 cm^-1 counted as 60): 467.2 J/(mol K)
Rotational constants (GHz): 2.046, 0.273, 0.268

26
O=C(O)[C@@H]1C=C[C@@H](c2ccncc2)C=C1 C12H11NO2
O 2.573 2.702 2.272
C 2.746 2.275 1.163
O 3.961 2.232 0.577
C 1.669 1.740 0.237
C 0.318 1.868 0.869
C -0.502 0.838 1.062
C -0.180 -0.579 0.680
C -1.262 -1.153 -0.212
C -1.526 -0.600 -1.463
C -2.527 -1.153 -2.248
N -3.272 -2.201 -1.879
C -3.013 -2.724 -0.681
C -2.031 -2.242 0.179
C 1.165 -0.694 0.023
C 1.989 0.332 -0.183
H 4.586 2.585 1.223
H 1.723 2.380 -0.652
H 0.023 2.858 1.191
H -1.468 1.004 1.521
H -0.171 -1.186 1.593
H -0.959 0.250 -1.818
H -2.748 -0.736 -3.223
H -3.620 -3.573 -0.391
H -1.873 -2.714 1.140
H 1.456 -1.682 -0.312
H 2.942 0.174 -0.668